# Bond strengths (computed, isolated molecules, 298.15 K, some bonds left out, from a machine-learned potential, ±0.02 eV)

## CC(=S)S(C)(=O)=O

| bond | radicals formed | bond dissociation enthalpy (eV) |
| --- | --- | --- |
| C-S | C[C]=S + C[S](=O)=O | 2.654 |
| C-S | CC(=S)[S](=O)=O + [CH3] | 3.178 |
| C-H | [CH2]C(=S)S(C)(=O)=O + [H] | 3.634 |
| C-C | [CH3] + CS(=O)(=O)[C]=S | 3.808 |
| C-H | [CH2]S(=O)(=O)C(C)=S + [H] | 4.499 |

## NC(=O)C1CCCC1

| bond | radicals formed | bond dissociation enthalpy (eV) |
| --- | --- | --- |
| C-C | N[C]=O + [CH]1CCCC1 | 3.639 |
| C-H | NC(=O)[C]1CCCC1 + [H] | 3.873 |
| C-H | NC(=O)C1[CH]CCC1 + [H] | 4.190 |
| C-H | NC(=O)C1C[CH]CC1 + [H] | 4.210 |
| C-N | [NH2] + O=[C]C1CCCC1 | 4.259 |
| N-H | [NH]C(=O)C1CCCC1 + [H] | 4.847 |

## CC(O)C#N

| bond | radicals formed | bond dissociation enthalpy (eV) |
| --- | --- | --- |
| C-C | [CH3] + N#C[CH]O | 3.424 |
| C-O | C[CH]C#N + [OH] | 3.662 |
| C-H | C[C](O)C#N + [H] | 3.696 |
| C-H | [CH2]C(O)C#N + [H] | 4.497 |
| O-H | CC([O])C#N + [H] | 4.687 |
| C-C | C[CH]O + [C]#N | 4.918 |

## NC(=O)CC(=O)C(=O)O

| bond | radicals formed | bond dissociation enthalpy (eV) |
| --- | --- | --- |
| C-C | N[C]=O + [CH2]C(=O)C(=O)O | 3.396 |
| C-C | NC(=O)C[C]=O + O=[C]O | 3.473 |
| C-C | [CH2]C(N)=O + O=[C]C(=O)O | 3.600 |
| C-H | NC(=O)[CH]C(=O)C(=O)O + [H] | 3.903 |
| C-N | [NH2] + O=[C]CC(=O)C(=O)O | 4.341 |
| C-O | NC(=O)CC(=O)[C]=O + [OH] | 4.569 |
| N-H | [NH]C(=O)CC(=O)C(=O)O + [H] | 4.901 |

## N#CC1CCN(S)C1

| bond | radicals formed | bond dissociation enthalpy (eV) |
| --- | --- | --- |
| N-S | N#CC1CC[N]C1 + [SH] | 2.576 |
| S-H | N#CC1CCN([S])C1 + [H] | 3.031 |
| C-H | N#C[C]1CCN(S)C1 + [H] | 3.877 |
| C-H | N#CC1C[CH]N(S)C1 + [H] | 4.002 |
| C-H | N#CC1[CH]N(S)CC1 + [H] | 4.019 |
| C-H | N#CC1[CH]CN(S)C1 + [H] | 4.294 |
| C-C | [C]#N + SN1C[CH]CC1 | 5.091 |

## COCNCC(C)(C)C

| bond | radicals formed | bond dissociation enthalpy (eV) |
| --- | --- | --- |
| C-C | [CH2]NCOC + C[C](C)C | 3.512 |
| C-O | C[O] + [CH2]NCC(C)(C)C | 3.584 |
| C-O | [CH3] + CC(C)(C)CNC[O] | 3.608 |
| C-N | [CH2]OC + CC(C)(C)C[NH] | 3.610 |
| C-N | COC[NH] + [CH2]C(C)(C)C | 3.684 |
| C-C | COCNC[C](C)C + [CH3] | 3.795 |
| C-H | COCN[CH]C(C)(C)C + [H] | 4.062 |
| C-H | CO[CH]NCC(C)(C)C + [H] | 4.080 |
| N-H | COC[N]CC(C)(C)C + [H] | 4.133 |
| C-H | [CH2]OCNCC(C)(C)C + [H] | 4.157 |
| C-H | [CH2]C(C)(C)CNCOC + [H] | 4.417 |